Computed vibrations (isolated molecules, harmonic)

COC(=O)N1CC[C@H](S)C1, C6H11NO2S

Frequencies (harmonic, cm-1): 29, 102, 120, 130, 152, 172, 193, 220, 269, 329, 342, 412, 475, 565, 713, 775, 785, 841, 885, 921, 957, 971, 977, 1023, 1111, 1130, 1169, 1190, 1195, 1222, 1224, 1254, 1278, 1295, 1305, 1343, 1374, 1383, 1438, 1495, 1496, 1499, 1514, 1526, 1538, 1774, 2693, 3028, 3040, 3052, 3065, 3066, 3115, 3121, 3136, 3147, 3174
Zero-point energy: 453 kJ/mol
Entropy at 298.15 K (vibrations below 60 cm^-1 counted as 60): 431.7 J/(mol K)
Rotational constants (GHz): 2.638, 0.574, 0.484

COC(=O)N1CC[C@H](c2ccccc2)C1, C12H15NO2

Frequencies (harmonic, cm-1): 23, 42, 75, 90, 130, 140, 154, 162, 185, 254, 279, 299, 343, 412, 424, 515, 521, 568, 628, 642, 711, 727, 770, 785, 816, 858, 860, 887, 928, 944, 962, 980, 988, 1006, 1019, 1024, 1051, 1088, 1107, 1126, 1166, 1174, 1189, 1197, 1201, 1220, 1223, 1230, 1259, 1278, 1300, 1314, 1343, 1351, 1361, 1380, 1408, 1438, 1489, 1495, 1496, 1500, 1514, 1528, 1534, 1540, 1633, 1654, 1771, 3032, 3036, 3042, 3061, 3064, 3110, 3111, 3126, 3145, 3170, 3171, 3172, 3187, 3196, 3208
Zero-point energy: 667 kJ/mol
Entropy at 298.15 K (vibrations below 60 cm^-1 counted as 60): 492.4 J/(mol K)
Rotational constants (GHz): 1.553, 0.267, 0.250